Reaction enthalpies from bond strengths (calculated, gas phase, 298.15 K, bond dissociation enthalpies in kcal/mol, ±0.6 kcal/mol):

CSc1cc(C2CC2)cc(C(C)C)n1 + CCl (chloromethane) -> C (methane) + CSc1nc(C(C)C)cc(C2CC2)c1Cl
Broken: H-C in CSc1cc(C2CC2)cc(C(C)C)n1 114.0, C-Cl in CCl (chloromethane) 83.6
Formed: H-C in C (methane) 104.7, C-Cl in CSc1nc(C(C)C)cc(C2CC2)c1Cl 96.6
ΔH = 197.6 - 201.3 = -3.7 kcal/mol

CSc1cc(C=O)nc(C(C)=O)c1 + C (methane) -> CC (ethane) + CSc1cc(C=O)nc(C=O)c1
Broken: C-C in CSc1cc(C=O)nc(C(C)=O)c1 89.0, C-H in C (methane) 104.7
Formed: C-C in CC (ethane) 90.0, C-H in CSc1cc(C=O)nc(C=O)c1 93.5
ΔH = 193.7 - 183.5 = 10.2 kcal/mol

CSc1cc(OC(C)=O)nc(C2CC2)c1 + Cl (hydrogen chloride) -> CC(=O)Oc1cc(Cl)cc(C2CC2)n1 + CS (methanethiol)
Broken: C-S in CSc1cc(OC(C)=O)nc(C2CC2)c1 87.6, Cl-H in Cl (hydrogen chloride) 103.0
Formed: C-Cl in CC(=O)Oc1cc(Cl)cc(C2CC2)n1 96.4, S-H in CS (methanethiol) 86.1
ΔH = 190.6 - 182.5 = 8.1 kcal/mol

CSc1cc(S)cc(Cc2ccccc2)n1 + CCl (chloromethane) -> CCc1ccccc1 (ethylbenzene) + CSc1cc(S)cc(Cl)n1
Broken: C-C in CSc1cc(S)cc(Cc2ccccc2)n1 88.1, C-Cl in CCl (chloromethane) 83.6
Formed: C-C in CCc1ccccc1 (ethylbenzene) 77.5, C-Cl in CSc1cc(S)cc(Cl)n1 93.1
ΔH = 171.7 - 170.6 = 1.1 kcal/mol